Conformers of CS(=O)(=O)C(=N)CF, computed (isolated molecules, atoms numbered as in the SMILES, hydrogens last, ±0.1 kcal/mol)

conformer	shape	energy above the lowest (kcal/mol)
1	C1-S2-C5-N6 0°; S2-C5-C7-F8 180°	0.00
2	C1-S2-C5-N6 -114°; S2-C5-C7-F8 -57°; hydrogen bond N6-H···O3 2.22 Å	0.59